Geometry and vibrations, calculated (isolated molecules, Å, at the energy minimum)

**C=C[C@@H](S/C=C/CO)c1ccc(OC)cc1, C13H16O2S**

Harmonic vibrations (cm^-1): 23, 32, 36, 51, 81, 93, 98, 124, 149, 186, 193, 248, 262, 273, 276, 318, 364, 378, 390, 415, 422, 481, 500, 542, 552, 640, 650, 733, 772, 802, 806, 825, 835, 844, 871, 935, 948, 955, 968, 974, 984, 1013, 1031, 1058, 1082, 1118, 1124, 1146, 1183, 1191, 1196, 1199, 1213, 1242, 1269, 1284, 1297, 1308, 1318, 1337, 1357, 1361, 1421, 1450, 1462, 1480, 1507, 1512, 1518, 1554, 1629, 1661, 1662, 1680, 3017, 3023, 3066, 3092, 3093, 3141, 3141, 3159, 3162, 3162, 3178, 3178, 3207, 3220, 3237, 3835
Zero-point energy: 164.1 kcal/mol
Entropy at 298.15 K (vibrations below 60 cm^-1 counted as 60): 561.4 J/(mol K)
Rotational constants (GHz): 1.222, 0.166, 0.159

32
C=C[C@@H](S/C=C/CO)c1ccc(OC)cc1
C -1.1556 2.7988 0.9334
C -0.4642 1.6634 1.0259
C -0.2866 0.7071 -0.1103
S 1.4701 0.6424 -0.6383
C 1.7165 2.3006 -1.1326
C 2.6062 2.6623 -2.0625
C 2.8655 4.0933 -2.4038
O 2.6319 4.3620 -3.7816
C -0.6985 -0.6984 0.2495
C -1.8098 -1.2814 -0.3625
C -2.2241 -2.5574 -0.0235
C -1.5256 -3.2846 0.9411
O -2.0064 -4.5269 1.2082
C -1.3088 -5.2900 2.1734
C -0.4114 -2.7218 1.5575
C -0.0100 -1.4341 1.2073
H -1.6380 3.0869 0.0080
H -1.2649 3.4606 1.7801
H 0.0157 1.3868 1.9579
H -0.8729 1.0420 -0.9667
H 1.1464 3.0474 -0.5887
H 3.1658 1.9143 -2.6128
H 3.9109 4.3497 -2.2382
H 2.2557 4.7416 -1.7671
H 1.7485 4.0506 -3.9890
H -2.3579 -0.7263 -1.1125
H -3.0833 -3.0122 -0.4950
H -0.2814 -5.4797 1.8584
H -1.3043 -4.7907 3.1437
H -1.8428 -6.2307 2.2535
H 0.1507 -3.2659 2.3003
H 0.8624 -1.0093 1.6868

**CO[C@@H]1[C@@H]([C@@H](C)[C@@H]2CCSC2)CO[C@H]1[C@@H](O)C(C)=O, C14H24O4S**

Harmonic vibrations (cm^-1): 15, 24, 28, 43, 58, 83, 96, 105, 108, 135, 157, 165, 189, 202, 216, 233, 260, 269, 305, 312, 335, 366, 385, 396, 444, 483, 488, 497, 530, 558, 562, 614, 640, 647, 709, 736, 768, 830, 846, 886, 901, 903, 938, 964, 972, 987, 994, 998, 1008, 1021, 1047, 1060, 1081, 1091, 1105, 1111, 1117, 1132, 1142, 1151, 1165, 1189, 1193, 1209, 1221, 1225, 1236, 1248, 1256, 1261, 1292, 1294, 1305, 1307, 1313, 1334, 1339, 1347, 1363, 1368, 1381, 1393, 1406, 1410, 1422, 1430, 1443, 1468, 1480, 1485, 1486, 1496, 1499, 1505, 1508, 1512, 1516, 1527, 1758, 2995, 3000, 3009, 3012, 3013, 3034, 3036, 3043, 3049, 3054, 3064, 3068, 3071, 3076, 3098, 3107, 3114, 3117, 3122, 3124, 3129, 3144, 3169, 3673
Zero-point energy: 233.5 kcal/mol
Entropy at 298.15 K (vibrations below 60 cm^-1 counted as 60): 625.8 J/(mol K)
Rotational constants (GHz): 0.721, 0.151, 0.143

43
CO[C@@H]1[C@@H]([C@@H](C)[C@@H]2CCSC2)CO[C@H]1[C@@H](O)C(C)=O
C 3.2322 -1.7478 0.1006
O 2.4363 -0.6112 0.3761
C 1.0559 -0.8644 0.2365
C 0.3329 0.4832 0.2120
C 0.0831 1.0571 -1.1847
C -0.8826 0.2092 -2.0137
C -0.4012 2.5104 -1.1132
C -0.5352 3.1747 -2.4824
C -0.8461 4.6435 -2.2391
S 0.1449 5.1329 -0.7892
C 0.5408 3.4179 -0.3213
C -0.8895 0.2349 1.0816
O -0.4357 -0.6714 2.0837
C 0.4378 -1.5970 1.4479
C -0.3258 -2.8624 1.0210
O 0.5133 -3.6604 0.2294
C -0.7961 -3.6712 2.2258
C -1.8395 -3.1030 3.1351
O -0.3027 -4.7676 2.4024
H 4.2677 -1.4392 0.2098
H 3.0199 -2.5672 0.7903
H 3.0594 -2.1064 -0.9174
H 0.8904 -1.4461 -0.6743
H 0.9935 1.1565 0.7606
H 1.0560 1.0656 -1.6899
H -1.9135 0.3516 -1.6852
H -0.8339 0.4828 -3.0658
H -0.6535 -0.8540 -1.9456
H -1.3855 2.5322 -0.6294
H 0.4152 3.0787 -3.0144
H -1.3118 2.7145 -3.0927
H -1.9022 4.7889 -2.0178
H -0.5762 5.2726 -3.0837
H 0.4166 3.3179 0.7544
H 1.5793 3.1986 -0.5736
H -1.2580 1.1237 1.5886
H -1.7133 -0.2083 0.5114
H 1.2201 -1.8688 2.1588
H -1.2090 -2.5581 0.4459
H 0.6048 -4.4913 0.7205
H -2.1014 -3.8395 3.8880
H -2.7202 -2.8223 2.5577
H -1.4673 -2.1897 3.5953

**CSc1c[nH]c(-c2ccccc2)n1, C10H10N2S**

Harmonic vibrations (cm^-1): 26, 46, 82, 103, 144, 160, 244, 286, 329, 353, 406, 452, 489, 531, 540, 626, 662, 701, 702, 722, 733, 758, 785, 855, 932, 965, 978, 981, 990, 998, 1010, 1016, 1047, 1097, 1101, 1120, 1174, 1200, 1218, 1273, 1315, 1351, 1354, 1377, 1442, 1471, 1492, 1494, 1514, 1539, 1587, 1633, 1659, 3054, 3148, 3160, 3170, 3186, 3196, 3208, 3214, 3286, 3674
Zero-point energy: 113.5 kcal/mol
Entropy at 298.15 K (vibrations below 60 cm^-1 counted as 60): 452.1 J/(mol K)
Rotational constants (GHz): 1.981, 0.342, 0.302

23
CSc1c[nH]c(-c2ccccc2)n1
C -1.0593 -2.2086 3.5264
S -1.9234 -2.9010 2.1012
C -1.6469 -1.6088 0.9587
C -2.5881 -0.9956 0.1748
N -1.8870 -0.1028 -0.5984
C -0.5727 -0.1969 -0.2501
C 0.4897 0.6008 -0.8608
C 1.8195 0.2311 -0.6442
C 2.8494 0.9615 -1.2190
C 2.5678 2.0665 -2.0176
C 1.2470 2.4424 -2.2318
C 0.2128 1.7156 -1.6538
N -0.3965 -1.1053 0.6876
H -1.5551 -1.3066 3.8753
H -0.0292 -1.9935 3.2590
H -1.0873 -2.9658 4.3061
H -3.6532 -1.1157 0.1083
H -2.2674 0.4733 -1.3263
H 2.0217 -0.6315 -0.0262
H 3.8746 0.6657 -1.0477
H 3.3717 2.6313 -2.4674
H 1.0198 3.3045 -2.8424
H -0.8079 2.0393 -1.8116

**CCc1cc2cccc(NCSC)c2nn1, C12H15N3S**

Harmonic vibrations (cm^-1): 24, 37, 46, 69, 86, 135, 157, 179, 201, 212, 230, 266, 314, 324, 352, 428, 442, 468, 495, 538, 545, 568, 614, 628, 686, 704, 731, 745, 759, 770, 794, 827, 847, 862, 912, 919, 956, 977, 984, 1003, 1013, 1050, 1076, 1095, 1098, 1138, 1167, 1191, 1216, 1268, 1274, 1288, 1307, 1327, 1354, 1360, 1373, 1410, 1420, 1426, 1446, 1475, 1483, 1489, 1493, 1504, 1512, 1521, 1558, 1606, 1639, 1666, 3040, 3042, 3053, 3059, 3097, 3119, 3121, 3127, 3132, 3148, 3177, 3184, 3201, 3214, 3586
Zero-point energy: 159.2 kcal/mol
Entropy at 298.15 K (vibrations below 60 cm^-1 counted as 60): 524.7 J/(mol K)
Rotational constants (GHz): 0.931, 0.258, 0.220

31
CCc1cc2cccc(NCSC)c2nn1
C 2.5351 -3.8161 -1.4492
C 2.0948 -3.4497 -0.0337
C 1.1545 -2.2821 -0.0386
C -0.1941 -2.4030 0.2017
C -1.0030 -1.2586 0.1361
C -2.3957 -1.2330 0.3824
C -3.0569 -0.0345 0.3022
C -2.3986 1.1695 -0.0303
C -1.0460 1.1750 -0.3037
N -0.3344 2.2768 -0.6942
C -0.8139 3.6141 -0.5469
S -1.0688 4.1875 1.1662
C 0.6108 3.9552 1.7691
C -0.3279 -0.0639 -0.1953
N 1.0085 -0.0094 -0.4045
N 1.7378 -1.0856 -0.3263
H 3.2356 -4.6493 -1.4351
H 3.0194 -2.9639 -1.9220
H 1.6772 -4.1010 -2.0579
H 1.6091 -4.3008 0.4442
H 2.9677 -3.1868 0.5639
H -0.6252 -3.3659 0.4446
H -2.9133 -2.1467 0.6370
H -4.1186 0.0029 0.5032
H -2.9653 2.0876 -0.0605
H 0.6622 2.1248 -0.7140
H -0.1041 4.2791 -1.0341
H -1.7807 3.7365 -1.0348
H 0.6190 4.2560 2.8134
H 1.3129 4.5761 1.2151
H 0.9021 2.9091 1.7020